**Electron affinities of radicals (computed, isolated molecules, 298.15 K, ±0.5 kcal/mol)**

radical: anion; electron affinity (kcal/mol)
[NH]c1ccc(-c2ccccc2)cc1: [NH-]c1ccc(-c2ccccc2)cc1; 43.7
O=C(O)[CH]c1ccccc1: O=C(O)[CH-]c1ccccc1; 47.7
[O]Cc1ccccc1: [O-]Cc1ccccc1; 49.5
[O]C(=O)Cc1ccccc1: O=C([O-])Cc1ccccc1; 81.7
[O]S(=O)(=O)Oc1ccccc1: O=S(=O)([O-])Oc1ccccc1; 116.8